## Conformers, calculated (gas phase, atoms numbered as in the SMILES, hydrogens last, machine-learned potential, ±0.1 kcal/mol)

### C=C[C@H]1CC[C@H]2[C@@H](S[C@H](CCO)B(O)O)CN[C@@H]3CCC[C@]32CC1

conformer: shape | relative energy (kcal/mol)
1: C1-C2-C3-C4 120°; C6-C7-S8-C9 -152°; C7-S8-C9-C10 -169°; S8-C9-C10-C11 169°; C9-C10-C11-O12 73°; hydrogen bond O12-H···O15 2.01 Å | 0.00
2: C1-C2-C3-C4 119°; C6-C7-S8-C9 -104°; C7-S8-C9-C10 -77°; S8-C9-C10-C11 -65°; C9-C10-C11-O12 178° | 1.50
3: C1-C2-C3-C4 121°; C6-C7-S8-C9 -130°; C7-S8-C9-C10 -165°; S8-C9-C10-C11 173°; C9-C10-C11-O12 54° | 4.08

### C=C[C@H]1CC[C@H]2[C@@]3(SC1)[C@H](N)CC(C)(C)[C@@]23OC

1: C1-C2-C3-C4 -11°; C7-C10-N11-H31 -179°; C13-C16-O17-C18 -85° | 0.00
2: C1-C2-C3-C4 -13°; C7-C10-N11-H31 178°; C13-C16-O17-C18 81° | 0.41
3: C1-C2-C3-C4 -12°; C7-C10-N11-H31 56°; C13-C16-O17-C18 -86° | 0.61
4: C1-C2-C3-C4 -110°; C7-C10-N11-H31 61°; C13-C16-O17-C18 81° | 0.78
5: C1-C2-C3-C4 -110°; C7-C10-N11-H31 176°; C13-C16-O17-C18 -94° | 4.76

### C=C[C@H]1[C@H]2[C@H](CC[C@@H]2C=C)C[C@H]1[C@@](C)(F)c1ccccc1

1: C1-C2-C3-C4 117°; C7-C8-C9-C10 -130°; C11-C12-C13-C14 -63°; C12-C13-C16-C17 59° | 0.00
2: C1-C2-C3-C4 -11°; C7-C8-C9-C10 -129°; C11-C12-C13-C14 -65°; C12-C13-C16-C17 56° | 0.77
3: C1-C2-C3-C4 -12°; C7-C8-C9-C10 4°; C11-C12-C13-C14 -64°; C12-C13-C16-C17 -123° | 0.93
4: C1-C2-C3-C4 118°; C7-C8-C9-C10 125°; C11-C12-C13-C14 57°; C12-C13-C16-C17 -86° | 1.66
5: C1-C2-C3-C4 111°; C7-C8-C9-C10 4°; C11-C12-C13-C14 176°; C12-C13-C16-C17 -80° | 1.87

### C=C[C@H]1[C@H]2[C@@H](CC[C@H]2C=C)C[C@H]1[C@@](C)(F)c1ccccc1

1: C1-C2-C3-C4 114°; C7-C8-C9-C10 -125°; C11-C12-C13-C14 -54°; C12-C13-C16-C17 -132° | 0.00
2: C1-C2-C3-C4 117°; C7-C8-C9-C10 14°; C11-C12-C13-C14 -54°; C12-C13-C16-C17 49° | 0.22
3: C1-C2-C3-C4 -6°; C7-C8-C9-C10 -127°; C11-C12-C13-C14 -53°; C12-C13-C16-C17 -129° | 1.33
4: C1-C2-C3-C4 6°; C7-C8-C9-C10 -128°; C11-C12-C13-C14 69°; C12-C13-C16-C17 -76° | 2.06